**Proton affinities of O=C(O)CC(Br)CO (calculated, isolated molecules, 298.15 K, ±1.9 kJ/mol)**

ion formed: atom | proton affinity (kJ/mol)
OCC(Br)CC(O)=[OH+]: O | 859.0